# Interaction energies of CC#CCC#N and aniline (Nc1ccccc1), C···C, calculated (gas phase, molecules kept rigid in the shapes that they have in contact, zero with the same shapes far apart, from a machine-learned potential, ±0.004 eV)

distance (Å),interaction energy (eV)
2.88,-0.169
3.08,-0.291
3.28,-0.319
3.48,-0.303
3.68,-0.269
3.98,-0.213
4.28,-0.164
4.78,-0.106
5.28,-0.069
6.28,-0.033
7.28,-0.018
9.28,-0.007